**Effects of one substituent (calculated, gas phase, 298.15 K, machine-learned potential, ±1.9 kJ/mol)**

Bond dissociation enthalpy

substituent: molecule, product, bond dissociation enthalpy (kJ/mol)
- 2-hydroxyethyl: OCCCc1ccccc1, OCCCc1[c]cccc1 + [H], 469.2
- dimethylphosphino: CP(C)Cc1ccccc1, CP(C)Cc1[c]cccc1 + [H], 470.2
- mercapto: SCc1ccccc1, SCc1[c]cccc1 + [H], 471.6
- chloromethyl: ClCCc1ccccc1, ClCCc1[c]cccc1 + [H], 471.4
- trifluoromethoxy: FC(F)(F)OCc1ccccc1, FC(F)(F)OCc1[c]cccc1 + [H], 473.7
- isopropenyl: C=C(C)Cc1ccccc1, C=C(C)Cc1[c]cccc1 + [H], 471.1
- trimethylsilyl: C[Si](C)(C)Cc1ccccc1, C[Si](C)(C)Cc1[c]cccc1 + [H], 470.6
- tert-butyl: CC(C)(C)Cc1ccccc1, CC(C)(C)Cc1[c]cccc1 + [H], 469.9

Proton affinity

substituent: molecule, product, proton affinity (kJ/mol)
- methyl: CCOCC#N, CC[OH+]CC#N, 747.8
- trifluoromethyl: N#CCOCC(F)(F)F, N#CC[OH+]CC(F)(F)F, 685.3
- mercapto: N#CCOCS, N#CC[OH+]CS, 729.0
- benzyl: N#CCOCCc1ccccc1, N#CC[OH+]CCc1ccccc1, 788.7
- hydroxy: N#CCOCO, N#CC[OH+]CO, 733.1
- fluoro: N#CCOCF, N#CC[OH+]CF, 683.8
- tert-butyl: CC(C)(C)COCC#N, CC(C)(C)C[OH+]CC#N, 765.9
- ethyl: CCCOCC#N, CCC[OH+]CC#N, 757.2